Conformers of COCCN(C=O)CCCO (computed, isolated molecules, atoms numbered as in the SMILES, hydrogens last, machine-learned potential, ±0.1 kcal/mol):

conformer: shape | ΔE (kcal/mol)
1: C1-O2-C3-C4 -174°; O2-C3-C4-N5 63°; C3-C4-N5-C6 -85°; C4-N5-C6-O7 173°; C4-N5-C8-C9 -81°; hydrogen bond O11-H···O7 1.90 Å | 0.00
2: C1-O2-C3-C4 179°; O2-C3-C4-N5 176°; C3-C4-N5-C6 98°; C4-N5-C6-O7 180°; C4-N5-C8-C9 -87°; hydrogen bond O11-H···O7 1.94 Å | 0.71
3: C1-O2-C3-C4 78°; O2-C3-C4-N5 172°; C3-C4-N5-C6 99°; C4-N5-C6-O7 179°; C4-N5-C8-C9 -87°; hydrogen bond O11-H···O7 1.94 Å | 2.21
4: C1-O2-C3-C4 177°; O2-C3-C4-N5 -77°; C3-C4-N5-C6 -119°; C4-N5-C6-O7 -179°; C4-N5-C8-C9 -96°; hydrogen bond O11-H···O7 1.88 Å | 2.40
5: C1-O2-C3-C4 177°; O2-C3-C4-N5 -71°; C3-C4-N5-C6 -76°; C4-N5-C6-O7 3°; C4-N5-C8-C9 -76° | 2.43